**Computed geometry (gas phase, Å, at the energy minimum)**

28
C12H11N3O2
O 0.93 -1.41 0.32
C 0.41 -0.32 0.17
H -1.20 0.90 0.28
H 2.34 -0.57 -1.64
C 2.51 2.81 -1.70
C -3.75 -2.29 2.56
H -4.51 -2.86 3.08
H 3.04 3.63 -2.18
N 3.90 1.26 -2.93
C -1.78 -0.81 1.24
C 1.15 0.80 -0.50
C -4.07 -1.06 2.00
N -0.85 0.01 0.58
C -2.45 -2.77 2.47
H 3.90 1.95 -3.67
H -3.34 0.63 0.90
C 2.83 1.49 -2.04
H -2.19 -3.72 2.90
H -0.46 -2.42 1.73
N 1.59 3.14 -0.81
C 2.14 0.47 -1.42
C 0.92 2.15 -0.21
H 0.20 2.45 0.54
C -1.46 -2.04 1.81
O 3.77 0.00 -3.58
H -5.07 -0.67 2.06
H 4.58 -0.45 -3.33
C -3.09 -0.32 1.34
SMILES: O=C(Nc1ccccc1)c1cncc(NO)c1

33
C14H11N7O
H 1.00 2.75 4.96
H -0.02 -1.86 -4.30
N 1.82 -2.52 0.02
N 2.22 -4.34 0.97
C -1.56 -0.38 -4.56
C 1.06 1.32 3.36
C 0.61 2.47 3.99
C -0.23 -0.63 -2.57
H 1.82 0.70 3.83
N -0.50 0.78 -0.67
H -3.01 1.20 -4.50
N 2.21 -3.75 -0.21
H 0.28 0.25 -0.29
C -1.91 1.10 -2.67
C -0.77 2.97 2.25
N 1.85 -3.59 1.98
H -1.81 -0.69 -5.56
C -1.05 1.70 0.17
H 0.55 -1.14 -2.02
C 0.55 0.99 2.11
H 0.92 -1.37 3.12
C 1.61 -2.44 1.36
H 2.49 -5.31 1.08
H -1.51 3.63 1.82
C -0.91 0.44 -1.97
N -0.30 3.29 3.46
O -2.00 2.41 -0.11
C -0.38 1.85 1.52
C -0.55 -1.03 -3.85
C 1.14 -1.25 2.06
H -2.44 1.92 -2.21
C -2.23 0.68 -3.96
N 0.99 -0.16 1.42
SMILES: O=C(Nc1ccccc1)c1cnccc1/N=C/c1nn[nH]n1

33
C14H11N7O
C -1.14 1.85 -1.09
C -1.62 1.58 -2.38
H 3.13 -2.78 -0.18
H -1.13 0.83 -2.98
C -0.25 -2.94 0.78
H -0.65 -2.73 -1.31
C 3.01 -1.82 0.30
H -1.39 3.04 0.67
N 0.32 -2.61 1.94
H 0.28 0.39 -1.31
N 3.86 -0.16 1.81
H -3.33 4.27 -0.23
C 1.75 0.18 0.68
N -0.34 -3.39 2.77
N 0.92 -1.53 -0.87
N -1.26 -4.16 2.21
H 2.68 1.51 2.07
C -1.76 2.83 -0.31
C 0.62 1.15 0.53
C 0.03 -2.38 -0.54
C 2.78 0.56 1.56
C -2.85 3.52 -0.84
C -2.71 2.27 -2.88
H -3.07 2.05 -3.88
N -1.22 -3.88 0.94
N -0.04 1.09 -0.66
H -0.17 -3.39 3.76
C -3.33 3.25 -2.11
H -4.18 3.79 -2.50
C 3.96 -1.34 1.18
C 1.87 -1.06 0.06
H 4.85 -1.92 1.38
O 0.36 1.95 1.42
SMILES: O=C(Nc1ccccc1)c1cnccc1/N=C\c1nn[nH]n1